## Bond strengths (calculated, gas phase, 298.15 K, machine-learned potential, ±0.5 kcal/mol)

### COc1ccc(CCCBr)cc1

bond	radicals formed	bond dissociation enthalpy (kcal/mol)
C-O	methyl radical, [CH3] + [O]c1ccc(CCCBr)cc1	64.2
C-O	methoxy radical, C[O] + BrCCCc1cc[c]cc1	101.8
C-C	COc1cc[c]cc1 + [CH2]CCBr	104.9
C-C	[CH2]c1ccc(OC)cc1 + [CH2]CBr	76.1
C-C	[CH2]Cc1ccc(OC)cc1 + [CH2]Br	91.6
C-Br	[CH2]CCc1ccc(OC)cc1 + bromine atom, [Br]	72.6
C-H	[CH2]Oc1ccc(CCCBr)cc1 + hydrogen atom, [H]	97.6
C-H	COc1[c]cc(CCCBr)cc1 + hydrogen atom, [H]	112.5
C-H	COc1c[c]c(CCCBr)cc1 + hydrogen atom, [H]	112.3
C-H	COc1ccc([CH]CCBr)cc1 + hydrogen atom, [H]	88.4
C-H	COc1ccc(C[CH]CBr)cc1 + hydrogen atom, [H]	96.3
C-H	COc1ccc(CC[CH]Br)cc1 + hydrogen atom, [H]	99.2

### COc1ccc(CCCC(F)(F)F)cc1

bond	radicals formed	bond dissociation enthalpy (kcal/mol)
C-O	methyl radical, [CH3] + [O]c1ccc(CCCC(F)(F)F)cc1	64.4
C-O	methoxy radical, C[O] + FC(F)(F)CCCc1cc[c]cc1	101.8
C-C	COc1cc[c]cc1 + [CH2]CCC(F)(F)F	104.0
C-C	[CH2]c1ccc(OC)cc1 + [CH2]CC(F)(F)F	78.1
C-C	[CH2]Cc1ccc(OC)cc1 + [CH2]C(F)(F)F	93.9
C-C	[CH2]CCc1ccc(OC)cc1 + F[C](F)F	102.1
C-F	COc1ccc(CCC[C](F)F)cc1 + fluorine atom, [F]	127.5
C-H	[CH2]Oc1ccc(CCCC(F)(F)F)cc1 + hydrogen atom, [H]	97.6
C-H	COc1[c]cc(CCCC(F)(F)F)cc1 + hydrogen atom, [H]	113.0
C-H	COc1c[c]c(CCCC(F)(F)F)cc1 + hydrogen atom, [H]	112.4
C-H	COc1ccc([CH]CCC(F)(F)F)cc1 + hydrogen atom, [H]	88.1
C-H	COc1ccc(C[CH]CC(F)(F)F)cc1 + hydrogen atom, [H]	99.4
C-H	COc1ccc(CC[CH]C(F)(F)F)cc1 + hydrogen atom, [H]	102.0

### COc1ccc(CCCS(C)=O)cc1

bond	radicals formed	bond dissociation enthalpy (kcal/mol)
C-O	methyl radical, [CH3] + CS(=O)CCCc1ccc([O])cc1	63.4
C-O	methoxy radical, C[O] + CS(=O)CCCc1cc[c]cc1	101.6
C-C	COc1cc[c]cc1 + [CH2]CCS(C)=O	104.5
C-C	[CH2]c1ccc(OC)cc1 + [CH2]CS(C)=O	76.5
C-C	[CH2]Cc1ccc(OC)cc1 + [CH2]S(C)=O	91.2
C-S	[CH2]CCc1ccc(OC)cc1 + C[S]=O	55.5
C-S	COc1ccc(CCC[S]=O)cc1 + methyl radical, [CH3]	54.6
C-H	[CH2]Oc1ccc(CCCS(C)=O)cc1 + hydrogen atom, [H]	97.6
C-H	COc1[c]cc(CCCS(C)=O)cc1 + hydrogen atom, [H]	112.2
C-H	COc1c[c]c(CCCS(C)=O)cc1 + hydrogen atom, [H]	112.2
C-H	COc1ccc([CH]CCS(C)=O)cc1 + hydrogen atom, [H]	88.4
C-H	COc1ccc(C[CH]CS(C)=O)cc1 + hydrogen atom, [H]	96.9
C-H	COc1ccc(CC[CH]S(C)=O)cc1 + hydrogen atom, [H]	98.6
C-H	[CH2]S(=O)CCCc1ccc(OC)cc1 + hydrogen atom, [H]	101.2

### CP(C)(=O)CCCBr

bond	radicals formed	bond dissociation enthalpy (kcal/mol)
C-P	methyl radical, [CH3] + C[P](=O)CCCBr	86.5
C-P	C[P](C)=O + [CH2]CCBr	85.7
C-C	[CH2]P(C)(C)=O + [CH2]CBr	88.1
C-C	[CH2]CP(C)(C)=O + [CH2]Br	89.6
C-Br	[CH2]CCP(C)(C)=O + bromine atom, [Br]	72.1
C-H	[CH2]P(C)(=O)CCCBr + hydrogen atom, [H]	102.9
C-H	CP(C)(=O)[CH]CCBr + hydrogen atom, [H]	98.2
C-H	CP(C)(=O)C[CH]CBr + hydrogen atom, [H]	94.9
C-H	CP(C)(=O)CC[CH]Br + hydrogen atom, [H]	98.9

### CP(C)(=O)CCCC(N)=O

bond	radicals formed	bond dissociation enthalpy (kcal/mol)
C-P	methyl radical, [CH3] + C[P](=O)CCCC(N)=O	87.5
C-P	C[P](C)=O + [CH2]CCC(N)=O	90.6
C-C	[CH2]P(C)(C)=O + [CH2]CC(N)=O	95.1
C-C	[CH2]CP(C)(C)=O + [CH2]C(N)=O	90.9
C-C	[CH2]CCP(C)(C)=O + N[C]=O	93.0
C-N	CP(C)(=O)CCC[C]=O + amino radical, [NH2]	103.5
C-H	[CH2]P(C)(=O)CCCC(N)=O + hydrogen atom, [H]	103.1
C-H	CP(C)(=O)[CH]CCC(N)=O + hydrogen atom, [H]	99.0
C-H	CP(C)(=O)C[CH]CC(N)=O + hydrogen atom, [H]	97.1
C-H	CP(C)(=O)CC[CH]C(N)=O + hydrogen atom, [H]	97.2
N-H	CP(C)(=O)CCCC([NH])=O + hydrogen atom, [H]	112.8

### CP(C)(=O)CCC[N+](=O)[O-]

bond	radicals formed	bond dissociation enthalpy (kcal/mol)
C-P	methyl radical, [CH3] + C[P](=O)CCC[N+](=O)[O-]	86.9
C-P	C[P](C)=O + [CH2]CC[N+](=O)[O-]	85.9
C-C	[CH2]P(C)(C)=O + [CH2]C[N+](=O)[O-]	91.6
C-C	[CH2]CP(C)(C)=O + [CH2][N+](=O)[O-]	90.6
C-H	[CH2]P(C)(=O)CCC[N+](=O)[O-] + hydrogen atom, [H]	102.7
C-H	CP(C)(=O)[CH]CC[N+](=O)[O-] + hydrogen atom, [H]	97.9
C-H	CP(C)(=O)C[CH]C[N+](=O)[O-] + hydrogen atom, [H]	97.7
C-H	CP(C)(=O)CC[CH][N+](=O)[O-] + hydrogen atom, [H]	96.9
C-N	[CH2]CCP(C)(C)=O + O=[N+][O-]	63.0